## Vibrations, calculated (gas phase, harmonic)

### C#C[C@H]1COC(=O)C1, C6H6O2

Harmonic vibrations (cm^-1): 91, 139, 180, 250, 434, 484, 506, 544, 602, 661, 663, 692, 844, 891, 925, 1052, 1070, 1082, 1109, 1187, 1193, 1255, 1279, 1324, 1360, 1408, 1474, 1531, 1859, 2181, 3059, 3069, 3077, 3151, 3159, 3461
Zero-point energy: 2.929 eV
Entropy at 298.15 K (vibrations below 60 cm^-1 counted as 60): 350.3 J/(mol K)
Rotational constants (GHz): 5.973, 1.304, 1.119

### C=C[C@H]1CC[C@H]2[C@H](CC[C@H]2C)C1, C12H20

Harmonic vibrations (cm^-1): 75, 103, 116, 147, 191, 230, 246, 268, 306, 310, 362, 395, 449, 495, 548, 602, 615, 622, 671, 781, 809, 840, 858, 885, 896, 933, 949, 960, 965, 998, 1010, 1022, 1030, 1045, 1060, 1074, 1085, 1106, 1139, 1149, 1169, 1208, 1228, 1233, 1258, 1275, 1281, 1296, 1304, 1312, 1326, 1330, 1343, 1357, 1359, 1371, 1389, 1395, 1407, 1414, 1417, 1458, 1486, 1492, 1496, 1502, 1504, 1510, 1519, 1689, 2990, 3008, 3010, 3013, 3018, 3021, 3030, 3032, 3042, 3056, 3057, 3071, 3074, 3084, 3103, 3104, 3108, 3131, 3152, 3238
Zero-point energy: 8.060 eV
Entropy at 298.15 K (vibrations below 60 cm^-1 counted as 60): 435.7 J/(mol K)
Rotational constants (GHz): 2.065, 0.567, 0.493